Computed bonds broken and formed (gas phase, 298.15 K, bond dissociation enthalpies in kJ/mol, machine-learned potential, ±2 kJ/mol):

CSc1ccc(O)cn1 + chlorine, ClCl → hydrogen chloride, Cl + Oc1ccc(SCCl)nc1; broken H-C in CSc1ccc(O)cn1 395.0, Cl-Cl in chlorine, ClCl 242.0; formed H-Cl in hydrogen chloride, Cl 431.1, C-Cl in Oc1ccc(SCCl)nc1 316.1; ΔH 637.0 - 747.2 = -110.2 kJ/mol

CS(=O)(=O)OC1CCCC(C(=O)O)C1 + hydrogen peroxide, OO → O=C(O)O + CS(=O)(=O)OC1CCCC(O)C1; broken C-C in CS(=O)(=O)OC1CCCC(C(=O)O)C1 385.7, O-O in hydrogen peroxide, OO 209.5; formed C-O in O=C(O)O 465.2, C-O in CS(=O)(=O)OC1CCCC(O)C1 404.4; ΔH 595.2 - 869.6 = -274.4 kJ/mol